Heats of reaction, calculated (isolated molecules, 298.15 K, from a machine-learned potential, ±0.7 kcal/mol)

reaction: reaction enthalpy (kcal/mol), Gibbs energy of reaction (kcal/mol)
NC(=O)COC(=O)NCS + O (water) = NC(=O)COC(=O)O + NCS: 7.7, 5.5
NC(=O)COC(=O)NCS + O (water) = NC(=O)CO + O=C(O)NCS: 1.1, -1.2
NC(=O)COC(=O)NC[N+](=O)[O-] + O (water) = N (ammonia) + O=C(O)COC(=O)NC[N+](=O)[O-]: 3.1, 2.8
NC(=O)COC(=O)NC[N+](=O)[O-] + O (water) = NC(=O)COC(=O)O + NC[N+](=O)[O-]: 7.3, 4.7
NCCNC(=O)OCBr + O (water) = NCCN + O=C(O)OCBr: 8.9, 8.1
NCCNC(=O)OCBr + ClCl (chlorine) = NC(Cl)CNC(=O)OCBr + Cl (hydrogen chloride): -34.8, -33.8
NCCNC(=O)OCC(F)(F)F + C (methane) = CCN (ethylamine) + CNC(=O)OCC(F)(F)F: 6.4, 3.2
NCCNC(=O)OCC(F)(F)F + O (water) = NCCN + O=C(O)OCC(F)(F)F: 11.3, 9.8
NCCNC(=O)OCC(N)=O + C (methane) = CC(N)=O (acetamide) + COC(=O)NCCN: 4.5, 0.2
NCCNC(=O)OCC(N)=O + O (water) = NC(=O)CO + NCCNC(=O)O: 1.9, -0.7
NCCNC(=O)OCC1CC1 + [H][H] (hydrogen) = CC(C)COC(=O)NCCN: -37.9, -30.1
NCCNC(=O)OCC1CC1 + O (water) = NCCNC(=O)O + OCC1CC1 (hydroxymethylcyclopropane): 3.3, 1.6
NCCNC(=O)OCCl + O (water) = NCCNC(=O)O + OCCl: -1.0, -2.1
NCCNC(=O)OCCl + ClCl (chlorine) = NC(Cl)CNC(=O)OCCl + Cl (hydrogen chloride): -34.8, -33.9
NCCOC(=O)NCBr + O (water) = NCCO (ethanolamine) + O=C(O)NCBr: 2.6, 0.8
NCCOC(=O)NCBr + O (water) = NCBr + NCCOC(=O)O: 4.3, 2.4
NCCOC(=O)NCC(=O)O + ClCl (chlorine) = NCCOC(=O)NC(Cl)C(=O)O + Cl (hydrogen chloride): -27.1, -26.0
NCCOC(=O)NCC(=O)O + CN (methylamine) = CNC(=O)CNC(=O)OCCN + O (water): -7.7, -6.0
NCCOC(=O)NCC(F)(F)F + C (methane) = CCNC(=O)OCCN + FC(F)F (fluoroform): 7.3, 5.2
NCCOC(=O)NCC(F)(F)F + ClCl (chlorine) = NCCOC(=O)NC(Cl)C(F)(F)F + Cl (hydrogen chloride): -26.2, -25.5
NCCOC(=O)NCC1CC1 + ClCl (chlorine) = NCC(Cl)OC(=O)NCC1CC1 + Cl (hydrogen chloride): -31.9, -31.3
NCCOC(=O)NCC1CC1 + ClCl (chlorine) = NC(Cl)COC(=O)NCC1CC1 + Cl (hydrogen chloride): -34.3, -33.6
NCCOC(=O)NCCO + O (water) = NCCO (ethanolamine) + O=C(O)NCCO: 3.7, 0.8
NCCOC(=O)NCCO + C (methane) = CCO (ethanol) + CNC(=O)OCCN: 7.6, 2.5